Geometry and vibrations of CO[C@H]1CCC[C@@H](P(=O)(OC)OC)C1, C9H19O4P, calculated (gas phase, Å, at the energy minimum):

Vibrational wavenumbers, cm⁻¹: 31, 52, 64, 68, 81, 93, 105, 122, 131, 167, 205, 225, 240, 252, 269, 291, 339, 378, 422, 439, 470, 485, 496, 528, 575, 742, 805, 839, 853, 882, 891, 931, 955, 965, 1038, 1056, 1086, 1086, 1104, 1118, 1143, 1146, 1179, 1183, 1190, 1192, 1205, 1212, 1215, 1244, 1252, 1283, 1293, 1307, 1320, 1345, 1352, 1381, 1385, 1396, 1413, 1480, 1480, 1483, 1491, 1495, 1498, 1503, 1508, 1510, 1513, 1517, 1519, 1520, 2945, 2996, 3001, 3021, 3036, 3040, 3044, 3048, 3055, 3065, 3082, 3094, 3097, 3107, 3133, 3137, 3139, 3166, 3168
Zero-point energy: 179.3 kcal/mol
Entropy at 298.15 K (vibrations below 60 cm^-1 counted as 60): 550.9 J/(mol K)
Rotational constants (GHz): 0.973, 0.355, 0.327

33
CO[C@H]1CCC[C@@H](P(=O)(OC)OC)C1
H -0.064 -1.839 1.978
C -0.693 -0.090 0.900
H -1.663 0.202 3.477
C -1.294 -2.456 0.330
C -0.528 3.187 -2.157
O -0.405 1.853 -1.647
H -2.640 -1.070 4.226
C 0.428 -0.133 -0.145
C 3.352 1.545 -1.305
H 0.729 -2.892 -0.265
C -0.185 -2.495 -0.716
H 0.908 -1.136 -2.002
C -0.964 -1.487 1.449
P 0.820 1.524 -0.708
C 0.093 -1.105 -1.278
H -2.230 -2.130 -0.132
H -0.473 3.905 -1.342
O 1.108 2.493 0.351
H -0.792 -0.740 -1.804
C -1.788 -0.878 3.581
H 0.261 3.383 -2.880
H -0.459 -3.176 -1.523
O 2.005 1.372 -1.762
H 1.348 -0.471 0.349
H -1.612 0.280 0.438
H -0.887 -1.293 4.043
H 3.435 2.455 -0.718
H 3.661 0.692 -0.701
O -2.058 -1.505 2.347
H -1.469 -3.444 0.755
H 3.974 1.604 -2.192
H -1.496 3.243 -2.644
H -0.421 0.600 1.698